Calculated enthalpies of homolysis (gas phase, 298.15 K, ±0.5 kcal/mol)

CN1CC(Br)CC1=O:

bond: radicals formed, enthalpy of homolysis (kcal/mol)
C-Br: CN1C[CH]CC1=O + bromine atom ([Br]), 68.0
C-H: CN1[CH]C(Br)CC1=O + hydrogen atom ([H]), 87.8
C-H: [CH2]N1CC(Br)CC1=O + hydrogen atom ([H]), 93.4
C-H: CN1CC(Br)[CH]C1=O + hydrogen atom ([H]), 94.0
C-N: methyl radical ([CH3]) + O=C1CC(Br)C[N]1, 94.3
C-H: CN1C[C](Br)CC1=O + hydrogen atom ([H]), 96.8

CN1CC(C#N)CC1=O:

C-H: CN1C[C](C#N)CC1=O + hydrogen atom ([H]), 89.7
C-H: CN1[CH]C(C#N)CC1=O + hydrogen atom ([H]), 93.1
C-H: [CH2]N1CC(C#N)CC1=O + hydrogen atom ([H]), 93.8
C-N: methyl radical ([CH3]) + N#CC1C[N]C(=O)C1, 94.7
C-H: CN1CC(C#N)[CH]C1=O + hydrogen atom ([H]), 97.4
C-C: CN1C[CH]CC1=O + [C]#N, 116.5

CN1CC(C=O)CC1=O:

C-C: CN1C[CH]CC1=O + formyl radical ([CH]=O), 80.8
C-H: CN1C[C](C=O)CC1=O + hydrogen atom ([H]), 87.5
C-H: CN1CC([C]=O)CC1=O + hydrogen atom ([H]), 90.2
C-H: CN1[CH]C(C=O)CC1=O + hydrogen atom ([H]), 91.9
C-H: [CH2]N1CC(C=O)CC1=O + hydrogen atom ([H]), 93.5
C-N: methyl radical ([CH3]) + O=CC1C[N]C(=O)C1, 94.8
C-H: CN1CC(C=O)[CH]C1=O + hydrogen atom ([H]), 95.7

CN1CC(CN)CC1=O:

C-C: CN1C[CH]CC1=O + [CH2]N, 81.1
C-N: [CH2]C1CC(=O)N(C)C1 + amino radical ([NH2]), 86.5
C-H: CN1CC([CH]N)CC1=O + hydrogen atom ([H]), 92.7
C-H: [CH2]N1CC(CN)CC1=O + hydrogen atom ([H]), 92.9
C-H: CN1[CH]C(CN)CC1=O + hydrogen atom ([H]), 92.9
C-N: methyl radical ([CH3]) + NCC1C[N]C(=O)C1, 94.1
C-H: CN1CC(CN)[CH]C1=O + hydrogen atom ([H]), 95.4
C-H: CN1C[C](CN)CC1=O + hydrogen atom ([H]), 97.0
N-H: CN1CC(C[NH])CC1=O + hydrogen atom ([H]), 100.1

CN1CC(Cl)CC1=O:

C-Cl: CN1C[CH]CC1=O + chlorine atom ([Cl]), 82.1
C-H: CN1[CH]C(Cl)CC1=O + hydrogen atom ([H]), 89.8
C-H: [CH2]N1CC(Cl)CC1=O + hydrogen atom ([H]), 93.4
C-N: methyl radical ([CH3]) + O=C1CC(Cl)C[N]1, 94.3
C-H: CN1CC(Cl)[CH]C1=O + hydrogen atom ([H]), 95.8
C-H: CN1C[C](Cl)CC1=O + hydrogen atom ([H]), 96.0

CN1CC(N)CC1=O:

C-N: CN1C[CH]CC1=O + amino radical ([NH2]), 84.7
C-H: CN1C[C](N)CC1=O + hydrogen atom ([H]), 91.3
C-H: CN1[CH]C(N)CC1=O + hydrogen atom ([H]), 92.5
C-H: [CH2]N1CC(N)CC1=O + hydrogen atom ([H]), 93.1
C-N: methyl radical ([CH3]) + NC1C[N]C(=O)C1, 93.7
C-H: CN1CC(N)[CH]C1=O + hydrogen atom ([H]), 95.9
N-H: CN1CC([NH])CC1=O + hydrogen atom ([H]), 100.5

CN1CC(O)CC1=O:

C-H: CN1[CH]C(O)CC1=O + hydrogen atom ([H]), 92.3
C-H: [CH2]N1CC(O)CC1=O + hydrogen atom ([H]), 93.3
C-O: CN1C[CH]CC1=O + hydroxyl radical ([OH]), 93.6
C-N: methyl radical ([CH3]) + O=C1CC(O)C[N]1, 94.3
C-H: CN1C[C](O)CC1=O + hydrogen atom ([H]), 95.0
C-H: CN1CC(O)[CH]C1=O + hydrogen atom ([H]), 97.0
O-H: CN1CC([O])CC1=O + hydrogen atom ([H]), 106.1

CN1CC(S)CC1=O:

C-S: CN1C[CH]CC1=O + sulfanyl radical ([SH]), 72.0
S-H: CN1CC([S])CC1=O + hydrogen atom ([H]), 87.6
C-H: CN1[CH]C(S)CC1=O + hydrogen atom ([H]), 90.8
C-H: CN1C[C](S)CC1=O + hydrogen atom ([H]), 92.4
C-H: [CH2]N1CC(S)CC1=O + hydrogen atom ([H]), 93.2
C-N: methyl radical ([CH3]) + O=C1CC(S)C[N]1, 94.3
C-H: CN1CC(S)[CH]C1=O + hydrogen atom ([H]), 94.5